Bonds broken and formed (computed, isolated molecules, 298.15 K, bond dissociation enthalpies in kJ/mol, ±2 kJ/mol):

CC(=O)Oc1ccccc1N + ClCl → Nc1ccccc1Cl + CC(=O)OCl: ΔH 55.6 kJ/mol
  broken: C-O in CC(=O)Oc1ccccc1N 422.8, Cl-Cl in ClCl 242.0
  formed: C-Cl in Nc1ccccc1Cl 412.5, O-Cl in CC(=O)OCl 196.7

CC(=O)Oc1ccccc1S(C)(=O)=O + ClCl → Cl + CS(=O)(=O)c1ccccc1OC(=O)CCl: ΔH -96.7 kJ/mol
  broken: H-C in CC(=O)Oc1ccccc1S(C)(=O)=O 416.2, Cl-Cl in ClCl 242.0
  formed: H-Cl in Cl 431.1, C-Cl in CS(=O)(=O)c1ccccc1OC(=O)CCl 323.8